Calculated positions (Å) and forces (eV/Å, ±0.009), a distorted molecule. Atoms in the order of the SMILES, hydrogens last

# C[S@](=O)/C=C/C=C\CN

Energy above the relaxed shape: 0.576 eV

Positions:
C1 2.425 -0.670 -2.879
S2 2.720 -0.745 -1.106
O3 2.108 -2.006 -0.624
C4 1.620 0.573 -0.675
C5 0.578 0.319 0.126
C6 -0.349 1.344 0.573
C7 -1.396 1.152 1.391
C8 -1.808 -0.129 2.143
N9 -3.255 -0.338 1.768
H10 1.368 -0.857 -3.056
H11 2.721 0.308 -3.253
H12 3.036 -1.446 -3.333
H13 1.885 1.560 -1.031
H14 0.439 -0.710 0.435
H15 -0.166 2.348 0.204
H16 -2.022 2.000 1.637
H17 -1.689 -0.062 3.094
H18 -1.200 -0.966 1.671
H19 -3.585 -1.152 2.266
H20 -3.412 -0.512 0.784

Forces:
C1 -0.024 0.001 -0.015
S2 -0.008 -0.054 0.009
O3 0.016 0.042 -0.010
C4 -0.034 -0.010 0.016
C5 0.059 0.025 0.043
C6 -0.027 -0.157 -0.005
C7 -0.079 -0.379 1.280
C8 -0.755 -0.827 -9.585
N9 0.474 0.125 1.268
H10 0.018 0.000 0.006
H11 0.001 -0.002 0.002
H12 0.006 0.002 -0.001
H13 0.006 0.013 -0.005
H14 -0.006 -0.009 0.010
H15 -0.099 -0.045 -0.085
H16 -0.006 0.078 -0.078
H17 0.573 0.419 5.993
H18 -0.422 0.789 1.143
H19 -0.194 -0.058 -0.037
H20 0.502 0.047 0.048